Geometry, computed (isolated molecules, Å, at the energy minimum)

O=[N+]([O-])[C@H]1CC[C@H](Cl)C1, C5H8ClNO2:

17
O=[N+]([O-])[C@H]1CC[C@H](Cl)C1 C5H8ClNO2
O -0.3217 -3.0124 0.9752
N -0.3994 -2.0747 0.1984
O -0.8973 -2.1246 -0.9174
C 0.1570 -0.7528 0.6395
C 1.1623 -0.2248 -0.4005
C 0.4462 0.9353 -1.0923
C -0.4302 1.5144 0.0052
Cl 0.5698 2.4771 1.1510
C -0.9818 0.2814 0.7069
H 0.6082 -0.9549 1.6032
H 2.0426 0.1359 0.1269
H 1.4724 -1.0031 -1.0929
H 1.1236 1.6670 -1.5240
H -0.2099 0.5544 -1.8765
H -1.2031 2.1887 -0.3481
H -1.8266 -0.0851 0.1232
H -1.3120 0.4783 1.7222

Rotational constants (GHz): 3.275, 0.800, 0.753

O=[N+]([O-])[C@H]1CC[C@@H](Cl)C1, C5H8ClNO2:

17
O=[N+]([O-])[C@H]1CC[C@@H](Cl)C1 C5H8ClNO2
O 0.7502 0.8721 -2.9620
N 0.3781 0.1205 -2.0752
O 0.2569 -1.0906 -2.1817
C 0.0661 0.7270 -0.7390
C -1.2604 0.1755 -0.1836
C -0.8552 -0.8187 0.9032
C 0.3705 -0.1434 1.4933
Cl 1.3318 -1.2051 2.5490
C 1.1567 0.3142 0.2683
H 0.0403 1.7937 -0.9287
H -1.8749 -0.2657 -0.9638
H -1.8138 1.0068 0.2534
H -0.5594 -1.7681 0.4583
H -1.6346 -0.9998 1.6389
H 0.0802 0.7052 2.1104
H 1.8581 1.1155 0.4815
H 1.7093 -0.5391 -0.1224

Rotational constants (GHz): 3.054, 0.760, 0.716

CC(=O)C[C@](O)(C#N)CP(C)C, C8H14NO2P:

26
CC(=O)C[C@](O)(C#N)CP(C)C C8H14NO2P
C -3.6571 -1.3521 0.9075
C -2.4917 -0.4472 1.1787
O -2.4342 0.2425 2.1782
C -1.3794 -0.4500 0.1517
C -0.4788 0.7888 0.2112
O 0.0931 0.9480 1.4879
C -1.3053 1.9771 -0.1372
N -1.9580 2.8810 -0.4456
C 0.6683 0.6984 -0.7947
P 1.8580 -0.6805 -0.4416
C 3.0499 0.1797 0.6519
C 2.7886 -0.5842 -2.0225
H -4.2125 -0.9648 0.0524
H -3.3078 -2.3499 0.6422
H -4.3058 -1.3944 1.7761
H -0.7556 -1.3292 0.3382
H -1.8041 -0.5635 -0.8471
H -0.6444 0.9149 2.1162
H 1.1973 1.6540 -0.8092
H 0.2514 0.5357 -1.7907
H 2.5785 0.3746 1.6115
H 3.3831 1.1241 0.2185
H 3.9150 -0.4643 0.8074
H 2.1816 -0.9775 -2.8370
H 3.6840 -1.1998 -1.9442
H 3.0860 0.4385 -2.2597

Rotational constants (GHz): 1.281, 0.463, 0.426

CC(C)(C)/C=N\OC(=O)Cc1ccncc1, C12H16N2O2:

32
CC(C)(C)/C=N\OC(=O)Cc1ccncc1 C12H16N2O2
C -0.6381 2.8181 -2.1912
C -0.0862 1.6988 -1.3068
C 0.4011 2.3053 0.0129
C -1.1971 0.6758 -1.0479
C 1.0619 1.0583 -2.0593
N 1.8428 0.0949 -1.7564
O 1.5370 -0.3991 -0.4582
C 2.1801 -1.5675 -0.1754
O 2.8951 -2.1687 -0.9173
C 1.8343 -1.9747 1.2438
C 0.3608 -1.8757 1.5298
C -0.1597 -0.9069 2.3785
C -1.5361 -0.8387 2.5667
N -2.4081 -1.6558 1.9741
C -1.8991 -2.5891 1.1640
C -0.5417 -2.7394 0.9143
H -0.9967 2.4251 -3.1432
H -1.4728 3.3086 -1.6914
H 0.1245 3.5705 -2.3965
H 1.2128 3.0124 -0.1601
H -0.4227 2.8439 0.4831
H 0.7488 1.5380 0.6985
H -2.0378 1.1746 -0.5637
H -0.8601 -0.1309 -0.4027
H -1.5540 0.2460 -1.9844
H 1.3011 1.4512 -3.0433
H 2.3921 -1.3256 1.9198
H 2.1957 -2.9924 1.3720
H 0.4912 -0.2067 2.8846
H -1.9581 -0.0888 3.2235
H -2.6150 -3.2482 0.6904
H -0.1963 -3.5136 0.2418

Rotational constants (GHz): 0.674, 0.442, 0.317

CN(C)/C(=C/c1cscn1)NC(=O)[C@]1(S(C)(=O)=O)CCCOC1, C14H21N3O4S2:

44
CN(C)/C(=C/c1cscn1)NC(=O)[C@]1(S(C)(=O)=O)CCCOC1 C14H21N3O4S2
C 3.5952 -0.4263 2.1888
N 2.2381 -0.0917 1.8351
C 1.4622 0.4473 2.9410
C 1.6094 -0.8642 0.8935
C 2.1141 -2.0372 0.4218
C 1.5380 -2.8801 -0.6073
C 2.1839 -3.9425 -1.1940
S 1.1553 -4.7414 -2.2978
C -0.0815 -3.6215 -1.9285
N 0.2342 -2.7180 -1.0453
N 0.3821 -0.3791 0.4111
C 0.0320 0.9263 0.2392
O 0.7061 1.8849 0.5670
C -1.3806 1.1611 -0.3319
S -2.4512 1.4669 1.1080
C -1.9293 3.0159 1.7752
O -2.1618 0.4473 2.0774
O -3.7933 1.6283 0.6240
C -2.0232 0.0013 -1.1059
C -1.3601 -0.1585 -2.4718
C -1.3649 1.1671 -3.2056
O -0.6999 2.1583 -2.4402
C -1.3663 2.4106 -1.2256
H 3.6623 -1.3396 2.7944
H 4.1931 -0.5541 1.2892
H 4.0075 0.3977 2.7678
H 1.7634 1.4754 3.1365
H 0.4010 0.4256 2.7164
H 1.6285 -0.1536 3.8412
H 3.0203 -2.4104 0.8712
H 3.1928 -4.2759 -1.0244
H -1.0506 -3.6802 -2.3987
H -0.1637 -1.0888 -0.0640
H -2.4875 3.1117 2.7042
H -0.8589 2.9889 1.9549
H -2.1996 3.8116 1.0879
H -1.9979 -0.9259 -0.5333
H -3.0770 0.2495 -1.2443
H -0.3316 -0.5024 -2.3644
H -1.8995 -0.9086 -3.0531
H -0.8286 1.1041 -4.1494
H -2.3941 1.4905 -3.4077
H -0.8163 3.2103 -0.7394
H -2.4018 2.7195 -1.4130

Rotational constants (GHz): 0.312, 0.169, 0.133

O=C(NC(=O)c1cnncn1)Nc1cccc2ncoc12, C12H8N6O3:

29
O=C(NC(=O)c1cnncn1)Nc1cccc2ncoc12 C12H8N6O3
O 0.2667 -1.4863 -2.1016
C -0.0803 -0.7137 -1.2382
N -1.2201 0.0970 -1.4672
C -1.7826 1.0317 -0.6622
O -1.4019 1.3387 0.4555
C -2.9765 1.7128 -1.2709
C -3.6552 2.7007 -0.5591
N -4.7057 3.3241 -1.0804
N -5.1009 2.9814 -2.3057
C -4.4253 2.0319 -2.9456
N -3.3615 1.3644 -2.4869
N 0.5028 -0.5121 -0.0339
C 1.6534 -1.1553 0.4374
C 2.3936 -2.1341 -0.2210
C 3.5386 -2.6888 0.3750
C 3.9971 -2.3095 1.6273
C 3.2552 -1.3330 2.2871
N 3.4219 -0.7241 3.5374
C 2.4388 0.0981 3.6117
O 1.5908 0.1355 2.5407
C 2.1284 -0.7932 1.6920
H -1.6530 -0.0445 -2.3693
H -3.3479 2.9900 0.4342
H -4.7808 1.7854 -3.9352
H 0.0686 0.1855 0.5623
H 2.0798 -2.4616 -1.1974
H 4.0779 -3.4440 -0.1783
H 4.8795 -2.7427 2.0720
H 2.1989 0.7655 4.4203

Rotational constants (GHz): 0.864, 0.136, 0.117